A molecule relaxed and distorted, calculated positions (Å). Atoms in the order of the SMILES, hydrogens last

## C=CCC1=CCC[C@H]1CCl

376 meV higher:
23
positions
C -1.577 -0.460 2.769
C -0.620 -1.023 2.079
C -0.687 -1.447 0.648
C 0.208 -0.682 -0.237
C 1.234 -1.219 -0.912
C 2.069 -0.159 -1.547
C 1.155 1.096 -1.520
C 0.204 0.836 -0.379
C -1.183 1.331 -0.598
Cl -1.183 3.123 -0.787
H -1.476 -0.148 3.815
H -2.613 -0.315 2.354
H 0.369 -1.096 2.548
H -0.481 -2.476 0.584
H -1.766 -1.259 0.278
H 1.506 -2.239 -0.890
H 2.363 -0.388 -2.627
H 3.002 0.066 -1.039
H 0.589 1.109 -2.448
H 1.652 2.031 -1.452
H 0.591 1.296 0.531
H -1.609 0.927 -1.561
H -1.859 1.152 0.262

Relaxed:
23
positions
C -1.604 -0.476 2.797
C -0.608 -0.999 2.085
C -0.719 -1.429 0.650
C 0.241 -0.681 -0.226
C 1.272 -1.194 -0.902
C 2.089 -0.136 -1.589
C 1.164 1.092 -1.535
C 0.205 0.830 -0.361
C -1.196 1.354 -0.594
Cl -1.201 3.132 -0.795
H -1.466 -0.181 3.826
H -2.589 -0.337 2.367
H 0.367 -1.124 2.543
H -0.507 -2.497 0.567
H -1.747 -1.278 0.313
H 1.528 -2.245 -0.911
H 2.370 -0.403 -2.608
H 3.019 0.038 -1.040
H 0.578 1.141 -2.455
H 1.700 2.032 -1.438
H 0.582 1.285 0.561
H -1.623 0.935 -1.503
H -1.851 1.142 0.248